Isomers (calculated, gas phase, 298.15 K)

C9H15NO3 (±1 kJ/mol):

isomer: ΔH relative to the lowest isomer listed (kJ/mol)
C=C[C@@H](O/C=C\[N+](=O)[O-])C(C)(C)C: 12.3
C=C[C@@H](O/C=C/[N+](=O)[O-])C(C)(C)C: 0.0

C7H15N3O2S (±1 kJ/mol):

NS(=O)(=O)[C@@H]1CNC[C@H]2NCC[C@@H]12: 0.0
NS(=O)(=O)[C@@H]1CNC[C@@H]2NCC[C@H]21: 9.3
NS(=O)(=O)[C@@H]1CNC[C@@H]2NCC[C@@H]21: 8.4
NS(=O)(=O)[C@@H]1CNC[C@H]2NCC[C@H]12: 15.3

C8H7N5OS (±3 kJ/mol):

CSc1nc(C(N)=O)cc2nnncc12: 205.5
O=C(Nc1ccccn1)Nc1ncsn1: 0.0
COc1csc(/N=N/c2cnccn2)n1: 318.7

C15H17N5O3 (±1.4 kJ/mol):

N#C[C@@H]1NO[C@@H]2C[C@@H]([C@H](C=O)Cc3cnncc3C=O)NC[C@H]12: 0.0
N#C[C@@H]1NO[C@@H]2C[C@@H]([C@@H](C=O)Cc3cnncc3C=O)NC[C@H]12: 3.2
N#C[C@@H]1NO[C@@H]2C[C@H]([C@@H](C=O)Cc3cnncc3C=O)NC[C@@H]12: 11.3
N#C[C@@H]1NO[C@@H]2C[C@@H]([C@@H](C=O)Cc3cnncc3C=O)NC[C@@H]12: 25.2

C15H18N8O (±1.4 kJ/mol):

O=C(N[C@@H]1c2nc[nH]c2[C@@H]1/C=N/[C@H]1CCCNC1)c1ncncn1: 0.0
O=C(N[C@@H]1c2nc[nH]c2[C@H]1/C=N/[C@@H]1CCCNC1)c1ncncn1: 0.0
O=C(N[C@@H]1c2nc[nH]c2[C@@H]1/C=N\[C@@H]1CCCNC1)c1ncncn1: 18.1

C4H10O2S (±1.4 kJ/mol):

CC(C)S(C)(=O)=O: 0.0
COCC[C@@H](O)S: 51.3
COC[C@@H](O)CS: 54.9
CC[C@@H](O)[S@@](C)=O: 56.1